## Computed heats of reaction (isolated molecules, 298.15 K, from a machine-learned potential, ±0.6 kcal/mol)

reaction	type	heat of reaction (kcal/mol)
C=Cc1csc(C)n1 + bromine (BrBr) = Cc1nc(C(Br)CBr)cs1	addition of bromine to the C=C bond	-26.3